## Enthalpies of homolysis, computed (isolated molecules, 298.15 K, ±0.4 kcal/mol)

### CC(=O)CN=C=O

bond: radicals formed, enthalpy of homolysis (kcal/mol)
C-C: C[C]=O (acetyl radical) + [CH2]N=C=O, 77.8
C-H: CC(=O)[CH]N=C=O + [H] (hydrogen atom), 83.2
C-N: [CH2]C(C)=O + [N]=C=O, 86.2
C-C: [CH3] (methyl radical) + O=[C]CN=C=O, 86.5
C-H: [CH2]C(=O)CN=C=O + [H] (hydrogen atom), 96.5

### CC(=O)OCN=C=O

C-O: CC([O])=O + [CH2]N=C=O, 83.8
C-N: [CH2]OC(C)=O + [N]=C=O, 92.1
C-H: CC(=O)O[CH]N=C=O + [H] (hydrogen atom), 94.7
C-C: [CH3] (methyl radical) + O=[C]OCN=C=O, 95.9
C-O: C[C]=O (acetyl radical) + [O]CN=C=O, 98.4
C-H: [CH2]C(=O)OCN=C=O + [H] (hydrogen atom), 98.6